**Computed reaction enthalpies from bond strengths (isolated molecules, 298.15 K, bond dissociation enthalpies in kcal/mol, from a machine-learned potential, ±0.5 kcal/mol)**

CC(C)C(O)C(=O)OCS + OO -> CC(C)C(O)O + O=C(O)OCS; broken C-C in CC(C)C(O)C(=O)OCS 92.1, O-O in OO 50.1; formed C-O in CC(C)C(O)O 100.2, C-O in O=C(O)OCS 112.4; ΔH 142.2 - 212.6 = -70.4 kcal/mol